## Geometry, computed (gas phase, Å, at the energy minimum)

24
C8H12N2O2
H -2.046 2.006 0.174
C -2.168 1.415 -2.574
H -3.252 -0.225 -1.837
H -1.681 -0.632 -2.544
C -2.214 0.095 -1.938
H -1.865 0.707 1.369
H -2.086 3.478 -3.508
O 0.224 -0.989 -1.410
C 0.329 -0.235 0.852
H 4.563 -0.760 1.884
H 0.421 0.826 1.095
C -0.344 -0.406 -0.499
H -0.276 -0.684 1.642
N -1.597 0.105 -0.622
H 3.926 -1.899 0.680
O 2.116 -0.298 2.912
H 3.880 -2.291 2.411
C 2.445 -0.828 1.862
C 3.786 -1.492 1.679
H 1.873 -1.277 -0.088
H -3.301 0.773 0.356
N 1.620 -0.854 0.790
C -2.226 0.949 0.376
C -2.128 2.515 -3.063

Structure: C#CCN(C)C(=O)CNC(C)=O

14
C5H7BrO
C 1.358 -0.055 0.298
C -1.120 0.892 0.554
H -1.152 1.941 0.250
C 2.703 -0.607 0.165
H -0.670 -0.186 -1.638
C -2.055 0.128 -0.375
H -1.483 0.823 1.578
H 3.259 -0.096 -0.618
O -1.602 0.067 -1.668
H -3.049 0.557 -0.386
H 3.250 -0.499 1.099
C 0.249 0.393 0.452
H 2.656 -1.666 -0.081
Br -2.344 -1.692 0.371

Structure: CC#CC[C@@H](O)Br